**Conformers, computed (gas phase, atoms numbered as in the SMILES, hydrogens last, ±0.1 kcal/mol)**

**C#CC[C@H]1CC[C@H]1[C@H]1CO1**

conformer	shape	relative energy (kcal/mol)
1	C2-C3-C4-C5 -174°; C6-C7-C8-C9 -40°	0.00
2	C2-C3-C4-C5 73°; C6-C7-C8-C9 -33°	0.39
3	C2-C3-C4-C5 -177°; C6-C7-C8-C9 -34°	0.57
4	C2-C3-C4-C5 -174°; C6-C7-C8-C9 -154°	1.83
5	C2-C3-C4-C5 67°; C6-C7-C8-C9 -159°	1.91

**C#CC[C@H]1CC[C@H]1[C@@H]1CO1**

conformer	shape	relative energy (kcal/mol)
1	C2-C3-C4-C5 67°; C6-C7-C8-C9 -112°	0.00
2	C2-C3-C4-C5 -173°; C6-C7-C8-C9 17°	0.32
3	C2-C3-C4-C5 -41°; C6-C7-C8-C9 -110°	0.45
4	C2-C3-C4-C5 -174°; C6-C7-C8-C9 23°	0.98
5	C2-C3-C4-C5 -37°; C6-C7-C8-C9 -110°	1.02

**C#CC[C@H]1CC[C@@H]1[C@H]1CO1**

conformer	shape	relative energy (kcal/mol)
1	C2-C3-C4-C5 -55°; C6-C7-C8-C9 -132°	0.00
2	C2-C3-C4-C5 -174°; C6-C7-C8-C9 -129°	0.29
3	C2-C3-C4-C5 67°; C6-C7-C8-C9 -130°	0.50
4	C2-C3-C4-C5 -51°; C6-C7-C8-C9 108°	0.50
5	C2-C3-C4-C5 68°; C6-C7-C8-C9 105°	0.76

**C#CC[C@H]1CC[C@@H]1[C@@H]1CO1**

conformer	shape	relative energy (kcal/mol)
1	C2-C3-C4-C5 -54°; C6-C7-C8-C9 28°	0.00
2	C2-C3-C4-C5 -171°; C6-C7-C8-C9 29°	0.08
3	C2-C3-C4-C5 67°; C6-C7-C8-C9 29°	0.65
4	C2-C3-C4-C5 -174°; C6-C7-C8-C9 154°	0.79
5	C2-C3-C4-C5 -55°; C6-C7-C8-C9 155°	0.89

**O=C(/C=C/CF)CCl**

conformer	shape	relative energy (kcal/mol)
1	O1-C2-C3-C4 -2°; C3-C4-C5-F6 -1°; O1-C2-C7-Cl8 128°	0.00
2	O1-C2-C3-C4 -177°; C3-C4-C5-F6 -1°; O1-C2-C7-Cl8 -112°	0.83
3	O1-C2-C3-C4 -2°; C3-C4-C5-F6 129°; O1-C2-C7-Cl8 -130°	1.25
4	O1-C2-C3-C4 -175°; C3-C4-C5-F6 131°; O1-C2-C7-Cl8 -113°	1.74

**C#C[C@H]1SCCCC[C@H]1O[C@H](C)N**

conformer	shape	relative energy (kcal/mol)
1	C8-C9-O10-C11 -152°; C9-O10-C11-C12 -163°; O10-C11-N13-H29 56°	0.00
2	C8-C9-O10-C11 -89°; C9-O10-C11-C12 -84°; O10-C11-N13-H29 -55°	0.54
3	C8-C9-O10-C11 -169°; C9-O10-C11-C12 -177°; O10-C11-N13-H29 -71°	1.09
4	C8-C9-O10-C11 -129°; C9-O10-C11-C12 -163°; O10-C11-N13-H29 55°	1.29
5	C8-C9-O10-C11 -169°; C9-O10-C11-C12 -174°; O10-C11-N13-H29 -165°	1.64